**Conformers (calculated, isolated molecules, atoms numbered as in the SMILES, hydrogens last, from a machine-learned potential, ±0.4 kJ/mol)**

C=CO[C@@H](/C=C/C(=O)O)CCl

| conformer | shape | relative energy (kJ/mol) |
| --- | --- | --- |
| 1 | C1-C2-O3-C4 1°; C2-O3-C4-C5 158°; O3-C4-C5-C6 -3°; C5-C6-C7-O8 1°; C6-C7-O9-H18 180° | 0.0 |
| 2 | C1-C2-O3-C4 -8°; C2-O3-C4-C5 83°; O3-C4-C5-C6 7°; C5-C6-C7-O8 0°; C6-C7-O9-H18 -180° | 0.2 |

C[C@@H](c1nnc(Cl)cc1CS[C@@H]1CCC[C@H]([N+](=O)[O-])C1)[C@@H]1CN1

| conformer | shape | relative energy (kJ/mol) |
| --- | --- | --- |
| 1 | C1-C2-C3-N4 33°; C8-C9-C10-S11 25°; C9-C10-S11-C12 70°; C10-S11-C12-C13 -160°; C15-C16-N17-O18 159°; S11 on C12 equatorial; N17 on C16 equatorial | 0.0 |
| 2 | C1-C2-C3-N4 31°; C8-C9-C10-S11 -102°; C9-C10-S11-C12 60°; C10-S11-C12-C13 -170°; C15-C16-N17-O18 133°; S11 on C12 equatorial; N17 on C16 equatorial | 12.5 |
| 3 | C1-C2-C3-N4 29°; C8-C9-C10-S11 -104°; C9-C10-S11-C12 56°; C10-S11-C12-C13 -95°; C15-C16-N17-O18 -57°; S11 on C12 equatorial; N17 on C16 equatorial | 15.5 |
| 4 | C1-C2-C3-N4 34°; C8-C9-C10-S11 30°; C9-C10-S11-C12 75°; C10-S11-C12-C13 -169°; C15-C16-N17-O18 68°; S11 on C12 equatorial; N17 on C16 equatorial | 20.2 |
| 5 | C1-C2-C3-N4 78°; C8-C9-C10-S11 113°; C9-C10-S11-C12 -62°; C10-S11-C12-C13 81°; C15-C16-N17-O18 107°; S11 on C12 equatorial; N17 on C16 equatorial | 21.4 |

C[C@@H](c1nnc(Cl)cc1CS[C@H]1CCC[C@@H]([N+](=O)[O-])C1)[C@@H]1CN1

| conformer | shape | relative energy (kJ/mol) |
| --- | --- | --- |
| 1 | C1-C2-C3-N4 75°; C8-C9-C10-S11 104°; C9-C10-S11-C12 -59°; C10-S11-C12-C13 168°; C15-C16-N17-O18 47°; S11 on C12 equatorial; N17 on C16 equatorial | 0.0 |
| 2 | C1-C2-C3-N4 64°; C8-C9-C10-S11 -108°; C9-C10-S11-C12 57°; C10-S11-C12-C13 67°; C15-C16-N17-O18 -116°; S11 on C12 equatorial; N17 on C16 equatorial | 2.6 |
| 3 | C1-C2-C3-N4 89°; C8-C9-C10-S11 -25°; C9-C10-S11-C12 -86°; C10-S11-C12-C13 -71°; C15-C16-N17-O18 66°; S11 on C12 equatorial; N17 on C16 equatorial | 9.8 |
| 4 | C1-C2-C3-N4 51°; C8-C9-C10-S11 15°; C9-C10-S11-C12 67°; C10-S11-C12-C13 66°; C15-C16-N17-O18 71°; S11 on C12 equatorial; N17 on C16 equatorial | 16.1 |
| 5 | C1-C2-C3-N4 54°; C8-C9-C10-S11 15°; C9-C10-S11-C12 68°; C10-S11-C12-C13 70°; C15-C16-N17-O18 -116°; S11 on C12 equatorial; N17 on C16 equatorial | 16.2 |

C[C@@H](c1nnc(Cl)cc1CS[C@H]1CCC[C@@H]([N+](=O)[O-])C1)[C@H]1CN1

| conformer | shape | relative energy (kJ/mol) |
| --- | --- | --- |
| 1 | C1-C2-C3-N4 62°; C8-C9-C10-S11 110°; C9-C10-S11-C12 -46°; C10-S11-C12-C13 170°; C15-C16-N17-O18 17°; S11 on C12 equatorial; N17 on C16 equatorial | 0.0 |
| 2 | C1-C2-C3-N4 55°; C8-C9-C10-S11 110°; C9-C10-S11-C12 -56°; C10-S11-C12-C13 168°; C15-C16-N17-O18 46°; S11 on C12 equatorial; N17 on C16 equatorial; hydrogen bond N23-H···N4 2.20 Å | 3.0 |
| 3 | C1-C2-C3-N4 61°; C8-C9-C10-S11 107°; C9-C10-S11-C12 -67°; C10-S11-C12-C13 93°; C15-C16-N17-O18 -123°; S11 on C12 equatorial; N17 on C16 equatorial; hydrogen bond N23-H···N4 2.19 Å | 9.8 |
| 4 | C1-C2-C3-N4 62°; C8-C9-C10-S11 114°; C9-C10-S11-C12 -60°; C10-S11-C12-C13 -52°; C15-C16-N17-O18 65°; S11 on C12 equatorial; N17 on C16 equatorial | 10.5 |
| 5 | C1-C2-C3-N4 57°; C8-C9-C10-S11 33°; C9-C10-S11-C12 82°; C10-S11-C12-C13 -62°; C15-C16-N17-O18 77°; S11 on C12 equatorial; N17 on C16 equatorial | 12.0 |

FC(F)COC(F)(F)F

| conformer | shape | relative energy (kJ/mol) |
| --- | --- | --- |
| 1 | F1-C2-C4-O5 -69°; C2-C4-O5-C6 175°; C4-O5-C6-F7 178° | 0.0 |
| 2 | F1-C2-C4-O5 179°; C2-C4-O5-C6 -101°; C4-O5-C6-F7 56° | 1.2 |
| 3 | F1-C2-C4-O5 -59°; C2-C4-O5-C6 -180°; C4-O5-C6-F7 180° | 5.5 |

N[C@@H]1CCC[C@@H]1S(=O)(=O)[C@H]1CCC[C@H](CCO)CC1

| conformer | shape | relative energy (kJ/mol) |
| --- | --- | --- |
| 1 | H20-N1-C2-C3 69°; C5-C6-S7-O8 -40°; C6-S7-C10-C11 71°; C13-C14-C15-C16 59°; C14-C15-C16-O17 -82° | 0.0 |
| 2 | H20-N1-C2-C3 -37°; C5-C6-S7-O8 65°; C6-S7-C10-C11 -179°; C13-C14-C15-C16 165°; C14-C15-C16-O17 -179° | 3.2 |
| 3 | H20-N1-C2-C3 166°; C5-C6-S7-O8 173°; C6-S7-C10-C11 60°; C13-C14-C15-C16 176°; C14-C15-C16-O17 -173°; hydrogen bond N1-H···O9 2.22 Å | 3.3 |
| 4 | H20-N1-C2-C3 -156°; C5-C6-S7-O8 -62°; C6-S7-C10-C11 -180°; C13-C14-C15-C16 159°; C14-C15-C16-O17 175° | 4.8 |
| 5 | H20-N1-C2-C3 -39°; C5-C6-S7-O8 63°; C6-S7-C10-C11 -179°; C13-C14-C15-C16 -54°; C14-C15-C16-O17 -62° | 5.6 |